## Bond dissociation enthalpies (calculated, gas phase, 298.15 K, ±2 kJ/mol)

### C1CC2CNCC2S1

bond,radicals formed,bond dissociation enthalpy (kJ/mol)
C-H,[CH]1CC2CNCC2S1 + [H] (hydrogen atom),384.0
C-H,[CH]1CSC2CNCC12 + [H] (hydrogen atom),413.5
C-H,C1C[C]2CNCC2S1 + [H] (hydrogen atom),415.3
C-H,[CH]1NCC2SCCC12 + [H] (hydrogen atom),385.0
N-H,C1CC2C[N]CC2S1 + [H] (hydrogen atom),392.9
C-H,[CH]1NCC2CCSC12 + [H] (hydrogen atom),381.1
C-H,C1CC2CNC[C]2S1 + [H] (hydrogen atom),393.1

### C1CC2CNCNC2C1

bond,radicals formed,bond dissociation enthalpy (kJ/mol)
C-H,[CH]1CC2CNCNC2C1 + [H] (hydrogen atom),403.4
C-H,[CH]1CCC2NCNCC12 + [H] (hydrogen atom),404.6
C-H,C1C[C]2CNCNC2C1 + [H] (hydrogen atom),407.0
C-H,[CH]1NCNC2CCCC12 + [H] (hydrogen atom),387.1
N-H,C1CC2C[N]CNC2C1 + [H] (hydrogen atom),404.6
C-H,[CH]1NCC2CCCC2N1 + [H] (hydrogen atom),379.5
N-H,C1CC2CNC[N]C2C1 + [H] (hydrogen atom),405.4
C-H,C1C[C]2NCNCC2C1 + [H] (hydrogen atom),382.0
C-H,[CH]1CCC2CNCNC12 + [H] (hydrogen atom),411.7

### C1CC2CNCNC2N1

bond,radicals formed,bond dissociation enthalpy (kJ/mol)
C-H,[CH]1CC2CNCNC2N1 + [H] (hydrogen atom),378.8
C-H,[CH]1CNC2NCNCC12 + [H] (hydrogen atom),408.4
C-H,C1C[C]2CNCNC2N1 + [H] (hydrogen atom),409.6
C-H,[CH]1NCNC2NCCC12 + [H] (hydrogen atom),398.7
N-H,C1CC2C[N]CNC2N1 + [H] (hydrogen atom),401.5
C-H,[CH]1NCC2CCNC2N1 + [H] (hydrogen atom),378.2
N-H,C1[N]C2NCCC2CN1 + [H] (hydrogen atom),397.1
C-H,C1CC2CNCN[C]2N1 + [H] (hydrogen atom),380.1
N-H,C1CC2CNCNC2[N]1 + [H] (hydrogen atom),396.1

### C1CC2CNCOC2C1

bond,radicals formed,bond dissociation enthalpy (kJ/mol)
C-H,[CH]1CC2CNCOC2C1 + [H] (hydrogen atom),404.1
C-H,[CH]1CCC2OCNCC12 + [H] (hydrogen atom),393.9
C-H,C1C[C]2CNCOC2C1 + [H] (hydrogen atom),399.9
C-H,[CH]1NCOC2CCCC12 + [H] (hydrogen atom),386.8
N-H,C1CC2C[N]COC2C1 + [H] (hydrogen atom),394.0
C-H,[CH]1NCC2CCCC2O1 + [H] (hydrogen atom),397.2
C-H,C1C[C]2OCNCC2C1 + [H] (hydrogen atom),389.2
C-H,[CH]1CCC2CNCOC12 + [H] (hydrogen atom),413.4

### C1CC2CNCSC2C1

bond,radicals formed,bond dissociation enthalpy (kJ/mol)
C-H,[CH]1CC2CNCSC2C1 + [H] (hydrogen atom),404.4
C-H,[CH]1CCC2SCNCC12 + [H] (hydrogen atom),404.9
C-H,C1C[C]2CNCSC2C1 + [H] (hydrogen atom),393.6
C-H,[CH]1NCSC2CCCC12 + [H] (hydrogen atom),398.3
N-H,C1CC2C[N]CSC2C1 + [H] (hydrogen atom),400.7
C-H,[CH]1NCC2CCCC2S1 + [H] (hydrogen atom),379.7
C-H,C1C[C]2SCNCC2C1 + [H] (hydrogen atom),376.6
C-H,[CH]1CCC2CNCSC12 + [H] (hydrogen atom),409.6

### C1CC2CNCSC2S1

bond,radicals formed,bond dissociation enthalpy (kJ/mol)
C-H,[CH]1CC2CNCSC2S1 + [H] (hydrogen atom),376.3
C-H,[CH]1CSC2SCNCC12 + [H] (hydrogen atom),414.7
C-H,C1C[C]2CNCSC2S1 + [H] (hydrogen atom),399.6
C-H,[CH]1NCSC2SCCC12 + [H] (hydrogen atom),389.0
N-H,C1CC2C[N]CSC2S1 + [H] (hydrogen atom),394.7
C-H,[CH]1NCC2CCSC2S1 + [H] (hydrogen atom),377.7
C-H,C1CC2CNCS[C]2S1 + [H] (hydrogen atom),356.6

### C1CC2CNOC2C1

bond,radicals formed,bond dissociation enthalpy (kJ/mol)
C-H,[CH]1CC2CNOC2C1 + [H] (hydrogen atom),416.7
C-H,[CH]1CCC2ONCC12 + [H] (hydrogen atom),412.9
C-H,C1C[C]2CNOC2C1 + [H] (hydrogen atom),423.2
C-H,[CH]1NOC2CCCC12 + [H] (hydrogen atom),400.9
N-H,C1CC2C[N]OC2C1 + [H] (hydrogen atom),338.1
C-H,C1C[C]2ONCC2C1 + [H] (hydrogen atom),406.0
C-H,[CH]1CCC2CNOC12 + [H] (hydrogen atom),417.8